Deprotonation enthalpies of C=NOC(=O)CCl (computed, gas phase, 298.15 K, from a machine-learned potential, ±0.4 kcal/mol):

{"ion_formed": "C=NOC(=O)[CH-]Cl", "atom": "C", "deprotonation_enthalpy_kcal_per_mol": 356.1}